Conformers (computed, isolated molecules, atoms numbered as in the SMILES, hydrogens last, machine-learned potential, ±0.1 kcal/mol)

**CC(=O)n1cncc1C#CCO[C@H]1CCC[C@@H]1C(C)(C)C**

conformer	shape	relative energy (kcal/mol)
1	C1-C2-N4-C5 3°; C10-C11-O12-C13 62°; C11-O12-C13-C14 69°; C16-C17-C18-C19 -174°	0.00
2	C1-C2-N4-C5 178°; C10-C11-O12-C13 -66°; C11-O12-C13-C14 169°; C16-C17-C18-C19 -67°	0.34
3	C1-C2-N4-C5 180°; C10-C11-O12-C13 -179°; C11-O12-C13-C14 81°; C16-C17-C18-C19 176°	0.58
4	C1-C2-N4-C5 -180°; C10-C11-O12-C13 -179°; C11-O12-C13-C14 168°; C16-C17-C18-C19 54°	0.83
5	C1-C2-N4-C5 -178°; C10-C11-O12-C13 180°; C11-O12-C13-C14 166°; C16-C17-C18-C19 54°	1.20

**C#CN1[C@H](Br)NCC[C@]1(CC)C(F)(F)C(=O)O**

conformer	shape	relative energy (kcal/mol)
1	C8-C9-C10-C11 69°; C8-C9-C12-F13 67°; C9-C12-C15-O16 -79°; C12-C15-O17-H30 -176°	0.00
2	C8-C9-C10-C11 -62°; C8-C9-C12-F13 162°; C9-C12-C15-O16 -104°; C12-C15-O17-H30 -172°	2.74
3	C8-C9-C10-C11 54°; C8-C9-C12-F13 -75°; C9-C12-C15-O16 71°; C12-C15-O17-H30 -180°	5.38
4	C8-C9-C10-C11 67°; C8-C9-C12-F13 -46°; C9-C12-C15-O16 -67°; C12-C15-O17-H30 4°	5.81
5	C8-C9-C10-C11 68°; C8-C9-C12-F13 -55°; C9-C12-C15-O16 -64°; C12-C15-O17-H30 3°	6.59